Enthalpies of isomers (computed, isolated molecules, 298.15 K)

C8H14O3 (±0.9 kJ/mol):

isomer: ΔH relative to the lowest isomer listed (kJ/mol)
- CC(C)/C(O)=C\C(=O)CCO: 43.6
- CC(C)/C(O)=C/C(=O)CCO: 0.0

C11H19NOS2 (±1 kJ/mol):

- CC(=O)N[C@H]1CCSC[C@@H]2CCSC[C@@H]21: 11.9
- CC(=O)N[C@H]1CCSC[C@H]2CCSC[C@H]21: 10.4
- CC(=O)N[C@H]1CCSC[C@H]2CCSC[C@@H]21: 6.3
- CC(=O)N[C@H]1CCSC[C@@H]2CCSC[C@H]21: 0.0

C7H8FNO (±1.9 kJ/mol):

- COc1cc(N)ccc1F: 12.9
- OCCc1cncc(F)c1: 0.0

C7H4BrN7O3 (±3 kJ/mol):

- O=C(Oc1nccnn1)n1nnc(/C=N/O)c1Br: 141.4
- O=C(O)n1cnc(/N=N/c2cnnnc2Br)c1O: 0.0

C7H10ClN5O (±1 kJ/mol):

- Nc1nc(CN/C=N/O)cc(Cl)c1N: 8.9
- Nc1nc(CN/C=N\O)cc(Cl)c1N: 0.0

C9H12N4O2S (±1.1 kJ/mol):

- COCSc1ccnn1/C(C#CCN)=N\O: 8.8
- COCSc1ccnn1/C(C#CCN)=N/O: 0.0

C11H14NO2P (±1 kJ/mol):

- C/C(=C/c1ccc([N+](=O)[O-])cc1)P(C)C: 7.7
- C/C(=C\c1ccc([N+](=O)[O-])cc1)P(C)C: 0.0

C10H19NOS (±1 kJ/mol):

- CS[C@H]1CO[C@]2(C(C)C)CCN[C@@H]12: 91.7
- CS[C@H]1CO[C@@]2(C(C)C)CCN[C@H]12: 86.1
- CS[C@H]1CO[C@]2(C(C)C)CCN[C@H]12: 3.0
- CS[C@H]1CO[C@@]2(C(C)C)CCN[C@@H]12: 0.0